Calculated positions (Å), molecules relaxed and distorted. Atoms in the order of the SMILES, hydrogens last

## Nc1ccc(CC[C@H](Br)CCl)cc1

Relaxed:
atom x y z
N1 3.132 -2.803 -0.006
C2 1.990 -2.068 -0.337
C3 0.738 -2.436 0.153
C4 -0.384 -1.663 -0.126
C5 -0.294 -0.507 -0.898
C6 -1.498 0.361 -1.151
C7 -1.450 1.668 -0.356
C8 -1.322 1.474 1.141
Br9 -2.938 0.615 1.852
C10 -1.167 2.761 1.920
Cl11 0.407 3.525 1.538
C12 0.963 -0.149 -1.387
C13 2.089 -0.911 -1.114
H14 2.951 -3.771 0.205
H15 3.886 -2.712 -0.668
H16 0.642 -3.326 0.761
H17 -1.345 -1.963 0.271
H18 -1.563 0.610 -2.212
H19 -2.404 -0.189 -0.896
H20 -0.579 2.248 -0.671
H21 -2.338 2.269 -0.563
H22 -0.518 0.783 1.383
H23 -1.946 3.475 1.663
H24 -1.174 2.578 2.989
H25 1.066 0.743 -1.992
H26 3.054 -0.609 -1.502

7.550 eV higher:
atom x y z
N1 3.195 -2.887 -0.051
C2 2.057 -2.196 -0.259
C3 0.713 -2.407 0.158
C4 -0.331 -1.742 0.041
C5 -0.243 -0.452 -1.077
C6 -1.418 0.298 -1.012
C7 -1.498 1.602 -0.339
C8 -1.322 1.467 1.228
Br9 -2.875 0.605 1.894
C10 -1.273 2.836 2.005
Cl11 0.425 3.437 1.578
C12 0.949 -0.173 -1.337
C13 1.955 -1.033 -1.144
H14 2.790 -3.685 0.285
H15 3.827 -2.667 -0.599
H16 0.541 -3.396 0.741
H17 -1.341 -2.001 0.172
H18 -1.639 0.550 -2.244
H19 -2.465 -0.139 -0.839
H20 -0.534 2.225 -0.547
H21 -2.225 2.419 -0.513
H22 -0.447 0.817 1.336
H23 -1.975 3.523 1.683
H24 -1.141 2.675 2.955
H25 1.033 0.698 -2.154
H26 3.140 -0.504 -1.538

## C[S@](=O)[C@H]1C=CCC[C@@H]1CN

Relaxed:
atom x y z
C1 1.068 -0.888 -2.399
S2 -0.677 -1.043 -2.007
O3 -1.371 0.091 -2.675
C4 -0.605 -0.681 -0.219
C5 -0.093 -1.906 0.484
C6 0.622 -1.843 1.611
C7 0.949 -0.552 2.301
C8 0.146 0.613 1.732
C9 0.143 0.584 0.203
C10 -0.441 1.865 -0.397
N11 -1.897 1.902 -0.267
H12 1.186 -1.212 -3.430
H13 1.644 -1.528 -1.733
H14 1.365 0.153 -2.299
H15 -1.669 -0.542 -0.001
H16 -0.337 -2.870 0.052
H17 0.970 -2.762 2.064
H18 0.764 -0.658 3.371
H19 2.021 -0.356 2.200
H20 -0.885 0.573 2.085
H21 0.567 1.560 2.076
H22 1.186 0.500 -0.123
H23 -0.018 2.708 0.153
H24 -0.124 1.958 -1.438
H25 -2.219 2.859 -0.254
H26 -2.298 1.472 -1.093

1.703 eV higher:
atom x y z
C1 1.033 -0.790 -2.090
S2 -0.677 -1.043 -2.007
O3 -1.371 0.091 -2.675
C4 -0.605 -0.681 -0.219
C5 -0.093 -1.906 0.484
C6 0.622 -1.843 1.611
C7 0.949 -0.552 2.301
C8 0.146 0.613 1.732
C9 0.143 0.584 0.203
C10 -0.441 1.865 -0.397
N11 -1.897 1.902 -0.267
H12 1.186 -1.212 -3.430
H13 1.644 -1.528 -1.733
H14 1.365 0.153 -2.299
H15 -1.669 -0.542 -0.001
H16 -0.337 -2.870 0.052
H17 0.970 -2.762 2.064
H18 0.764 -0.658 3.371
H19 2.021 -0.356 2.200
H20 -0.885 0.573 2.085
H21 0.567 1.560 2.076
H22 1.186 0.500 -0.123
H23 -0.018 2.708 0.153
H24 -0.124 1.958 -1.438
H25 -2.219 2.859 -0.254
H26 -2.298 1.472 -1.093

## N#CC(=N)CF

2.385 eV higher:
atom x y z
N1 -2.710 0.254 -0.674
C2 -1.827 0.621 -0.014
C3 -0.228 0.273 0.137
N4 0.134 1.274 1.030
C5 0.644 -0.799 -0.419
F6 1.903 -0.475 0.273
H7 1.156 1.294 1.110
H8 0.806 -0.776 -1.412
H9 0.105 -1.717 -0.016

Relaxed:
atom x y z
N1 -2.714 0.199 -0.618
C2 -1.631 0.350 -0.239
C3 -0.246 0.435 0.182
N4 0.144 1.436 0.857
C5 0.602 -0.733 -0.255
F6 1.887 -0.554 0.194
H7 1.139 1.331 1.064
H8 0.613 -0.802 -1.343
H9 0.207 -1.661 0.159